Isomers of C10H11Cl, calculated (gas phase, 298.15 K, from a machine-learned potential, ±2 kJ/mol):

isomer,relative enthalpy (kJ/mol)
Cc1cccc(/C=C/CCl)c1,0.0
ClC/C=C/Cc1ccccc1,18.6
C[C@@H]1C[C@H]1c1ccc(Cl)cc1,34.7
(4-chlorophenyl)cyclobutane (Clc1ccc(C2CCC2)cc1),37.0
ClC[C@@H]1C[C@H]1c1ccccc1,38.7
ClCc1cccc(C2CC2)c1,42.2
CC#C[C@H]1C=C[C@@H](CCl)C=C1,208.3